## Conformers of CSCC(=O)[C@@H](C(N)=O)[C@H]1C[C@H](C(C)C)O1, calculated (isolated molecules, atoms numbered as in the SMILES, hydrogens last, ±0.4 kJ/mol)

conformer: shape | ΔE (kJ/mol)
1: C1-S2-C3-C4 69°; S2-C3-C4-O5 -95°; C3-C4-C6-C7 80°; C4-C6-C7-N8 164°; C6-C7-N8-H23 -1°; hydrogen bond N8-H···O16 1.96 Å | 0.00
2: C1-S2-C3-C4 -69°; S2-C3-C4-O5 100°; C3-C4-C6-C7 140°; C4-C6-C7-N8 24°; C6-C7-N8-H23 -3°; hydrogen bond N8-H···O5 1.98 Å | 6.43
3: C1-S2-C3-C4 -72°; S2-C3-C4-O5 130°; C3-C4-C6-C7 104°; C4-C6-C7-N8 179°; C6-C7-N8-H23 -173°; hydrogen bond N8-H···O16 2.01 Å | 12.73
4: C1-S2-C3-C4 64°; S2-C3-C4-O5 12°; C3-C4-C6-C7 77°; C4-C6-C7-N8 172°; C6-C7-N8-H23 -9°; hydrogen bond N8-H···O16 1.97 Å | 13.04